## Electron affinities of radicals, calculated (gas phase, 298.15 K, ±0.4 kcal/mol)

{"radical": "[O]N=CC1(S)CC1", "anion": "[O-]N=CC1(S)CC1", "electron_affinity_kcal_per_mol": 40.1}
{"radical": "ON=CC1([S])CC1", "anion": "ON=CC1([S-])CC1", "electron_affinity_kcal_per_mol": 52.5}
{"radical": "[CH2]C(=O)OC1C=C1", "anion": "[CH2-]C(=O)OC1C=C1", "electron_affinity_kcal_per_mol": 38.8}
{"radical": "[O]CC1CCCC(F)O1", "anion": "[O-]CC1CCCC(F)O1", "electron_affinity_kcal_per_mol": 48.0}
{"radical": "C=CSC(C=C)B([O])O", "anion": "C=CSC(C=C)B([O-])O", "electron_affinity_kcal_per_mol": 78.7}
{"radical": "[C]#CCC(N)=O", "anion": "[C-]#CCC(N)=O", "electron_affinity_kcal_per_mol": 79.8}
{"radical": "C#C[CH]C(N)=O", "anion": "C#C[CH-]C(N)=O", "electron_affinity_kcal_per_mol": 44.7}
{"radical": "C#CCC([NH])=O", "anion": "C#CCC([NH-])=O", "electron_affinity_kcal_per_mol": 69.5}
{"radical": "[NH]C(=O)NC(F)(F)F", "anion": "[NH-]C(=O)NC(F)(F)F", "electron_affinity_kcal_per_mol": 76.4}
{"radical": "NC(=O)[N]C(F)(F)F", "anion": "NC(=O)[N-]C(F)(F)F", "electron_affinity_kcal_per_mol": 87.5}
{"radical": "[O]CC1CCN(C=O)C1", "anion": "O=CN1CCC(C[O-])C1", "electron_affinity_kcal_per_mol": 55.2}
{"radical": "[NH]C1CCC(=O)N1", "anion": "[NH-]C1CCC(=O)N1", "electron_affinity_kcal_per_mol": 38.2}
{"radical": "NC1C[CH]C(=O)N1", "anion": "NC1C[CH-]C(=O)N1", "electron_affinity_kcal_per_mol": 35.4}
{"radical": "NC1CCC(=O)[N]1", "anion": "NC1CCC(=O)[N-]1", "electron_affinity_kcal_per_mol": 64.5}